**Electron affinities of radicals (calculated, isolated molecules, 298.15 K, machine-learned potential, ±0.02 eV)**

radical            anion               electron affinity (eV)
C[C](CO)C(C)=O     CC(=O)[C-](C)CO     1.904
CC#CC(C)C[O]       CC#CC(C)C[O-]       2.016
C=CCCC(C=C)C[O]    C=CCCC(C=C)C[O-]    2.047
CC#CCC(C[O])SC     CC#CCC(C[O-])SC     2.215
CC(=O)[CH]C(C)CO   CC(=O)[CH-]C(C)CO   2.238
CC(=O)CC(C)C[O]    CC(=O)CC(C)C[O-]    2.239
[CH2]C(=O)C(C)CO   [CH2-]C(=O)C(C)CO   2.322
[CH2]C(=O)CC(C)CO  [CH2-]C(=O)CC(C)CO  2.390
CC(=O)C(C)C[O]     CC(=O)C(C)C[O-]     2.392
CC#CC(C[O])CO      CC#CC(C[O-])CO      2.712